## Conformers of O=C(N[C@H]1CCCN(Cc2cnc3oncc3n2)C1)c1ccns1 (calculated, isolated molecules, atoms numbered as in the SMILES, hydrogens last, ±0.1 kcal/mol)

| conformer | shape | energy above the lowest (kcal/mol) |
| --- | --- | --- |
| 1 | O1-C2-N3-C4 -18°; C2-N3-C4-C5 166°; C7-N8-C9-C10 156°; N8-C9-C10-C11 -75°; O1-C2-C20-C21 17°; N3 on C4 axial; C9 on N8 equatorial | 0.00 |
| 2 | O1-C2-N3-C4 3°; C2-N3-C4-C5 81°; C7-N8-C9-C10 72°; N8-C9-C10-C11 -113°; O1-C2-C20-C21 175°; N3 on C4 axial; C9 on N8 equatorial | 0.97 |
| 3 | O1-C2-N3-C4 5°; C2-N3-C4-C5 83°; C7-N8-C9-C10 -61°; N8-C9-C10-C11 96°; O1-C2-C20-C21 16°; N3 on C4 axial; C9 on N8 equatorial | 1.36 |
| 4 | O1-C2-N3-C4 -2°; C2-N3-C4-C5 159°; C7-N8-C9-C10 68°; N8-C9-C10-C11 57°; O1-C2-C20-C21 177°; N3 on C4 equatorial; C9 on N8 axial | 4.14 |
| 5 | O1-C2-N3-C4 -2°; C2-N3-C4-C5 156°; C7-N8-C9-C10 70°; N8-C9-C10-C11 -106°; O1-C2-C20-C21 178°; N3 on C4 equatorial; C9 on N8 axial | 6.41 |